Geometry (computed, gas phase, Å, at the energy minimum):

**C=CC[C@@H]1CC[C@H](C2CCC2)C1=O, C12H18O**

Rotational constants (GHz): 1.137, 0.558, 0.511

31
C=CC[C@@H]1CC[C@H](C2CCC2)C1=O C12H18O
C 2.1520 2.6898 0.9312
C 1.4354 2.2494 -0.1019
C 0.1048 2.8033 -0.5078
C -1.0244 1.7803 -0.3828
C -1.3060 1.2193 1.0108
C -1.9662 -0.1411 0.7396
C -1.1950 -0.7020 -0.4586
C 0.0726 -1.4344 -0.0382
C -0.0755 -2.8118 0.6495
C 1.1759 -3.2761 -0.1286
C 0.9357 -2.1177 -1.1217
C -0.7958 0.5394 -1.2424
O -0.3371 0.5469 -2.3606
H 1.8000 3.5056 1.5498
H 3.1101 2.2558 1.1790
H 1.8198 1.4334 -0.7056
H 0.1526 3.1218 -1.5509
H -0.1297 3.6801 0.0982
H -1.9449 2.2293 -0.7739
H -0.3661 1.0843 1.5485
H -1.9342 1.8786 1.6073
H -1.9325 -0.8058 1.6021
H -3.0150 0.0050 0.4745
H -1.7872 -1.3661 -1.0902
H 0.6993 -0.7828 0.5775
H -0.0491 -2.8493 1.7364
H -0.9733 -3.3202 0.2949
H 2.0828 -3.1184 0.4530
H 1.1783 -4.2895 -0.5218
H 0.3161 -2.4306 -1.9617
H 1.7966 -1.5762 -1.5055

**CS(=O)(=O)C[C@@H](Cl)c1ccc(C(F)(F)F)cc1, C10H10ClF3O2S**

Rotational constants (GHz): 0.616, 0.208, 0.176

27
CS(=O)(=O)C[C@@H](Cl)c1ccc(C(F)(F)F)cc1 C10H10ClF3O2S
C 1.0214 -1.9536 -1.0264
S 0.7514 -1.1520 -2.5766
O 0.7039 -2.1703 -3.5825
O 1.6785 -0.0615 -2.6891
C -0.8934 -0.4493 -2.4901
C -0.9404 0.9157 -1.8177
Cl -2.5901 1.5817 -2.0766
C -0.6124 0.8763 -0.3519
C -1.4395 0.2040 0.5481
C -1.0814 0.0958 1.8828
C 0.1086 0.6690 2.3244
C 0.5283 0.5000 3.7554
F 1.2783 1.5197 4.1805
F -0.5219 0.4023 4.5755
F 1.2560 -0.6152 3.9198
C 0.9314 1.3543 1.4401
C 0.5679 1.4572 0.1016
H 2.0067 -2.4062 -1.1167
H 0.2672 -2.7230 -0.8883
H 1.0086 -1.2263 -0.2202
H -1.1839 -0.3677 -3.5373
H -1.5505 -1.1700 -2.0042
H -0.2608 1.5887 -2.3315
H -2.3724 -0.2231 0.2053
H -1.7236 -0.4214 2.5804
H 1.8471 1.8057 1.7920
H 1.2151 1.9693 -0.5967